Binding of pairs of molecules (computed, isolated molecules, best geometry found, against the relaxed molecules far apart, ±0.4 kJ/mol)

pair	binding energy (kJ/mol)
C[SiH2]SC with chlorobenzene (Clc1ccccc1)	16.4
pyridine (c1ccncc1) with tetrahydrofuran (C1CCOC1)	16.2
CC(=O)[C@@H](O)F with uracil (O=c1cc[nH]c(=O)[nH]1)	40.8

24
C[SiH2]SC and Clc1ccccc1, binding energy 16.4 kJ/mol
C 1.18 -1.92 3.19
Si 0.26 -2.18 1.59
S -1.51 -1.03 1.45
C -0.76 0.63 1.43
H 1.47 -0.87 3.31
H 2.09 -2.52 3.21
H 0.56 -2.20 4.04
H 1.15 -1.82 0.46
H -0.17 -3.59 1.46
H -1.56 1.33 1.21
H -0.01 0.70 0.65
H -0.33 0.87 2.40
Cl -3.22 1.00 -1.62
C -1.51 1.03 -1.87
C -0.85 2.25 -1.91
C 0.53 2.27 -2.09
C 1.24 1.07 -2.22
C 0.56 -0.14 -2.18
C -0.82 -0.17 -2.00
H -1.41 3.17 -1.80
H 1.05 3.21 -2.12
H 2.31 1.09 -2.36
H 1.10 -1.07 -2.28
H -1.36 -1.11 -1.95

24
c1ccncc1 and C1CCOC1, binding energy 16.2 kJ/mol
C 2.31 -0.39 -0.21
C 2.55 0.98 -0.20
C 2.10 1.72 0.88
N 1.44 1.20 1.92
C 1.22 -0.12 1.90
C 1.63 -0.95 0.86
H 2.64 -1.00 -1.04
H 3.07 1.46 -1.01
H 2.27 2.79 0.92
H 0.69 -0.53 2.74
H 1.40 -2.00 0.89
C -1.66 -0.07 -1.64
C -1.52 0.82 -0.40
C -2.04 -0.11 0.68
O -1.59 -1.41 0.32
C -1.31 -1.45 -1.08
H -1.00 0.22 -2.45
H -2.68 -0.05 -2.00
H -0.47 1.06 -0.22
H -2.09 1.74 -0.48
H -1.65 0.12 1.67
H -3.13 -0.09 0.71
H -0.26 -1.68 -1.22
H -1.90 -2.25 -1.54

23
CC(=O)[C@@H](O)F and O=c1cc[nH]c(=O)[nH]1, binding energy 40.8 kJ/mol
C -2.21 -2.37 2.26
C -1.23 -1.85 1.26
O -1.39 -0.81 0.65
C 0.02 -2.71 1.02
O 0.96 -2.16 0.22
F 0.52 -2.99 2.29
H -2.44 -3.41 2.06
H -1.76 -2.32 3.25
H -3.11 -1.77 2.23
H -0.27 -3.67 0.59
H 1.12 -1.22 0.46
O -1.61 1.76 -2.36
C -0.49 1.95 -1.93
C 0.40 3.02 -2.36
C 1.62 3.14 -1.80
N 2.05 2.27 -0.83
C 1.28 1.23 -0.37
O 1.69 0.46 0.49
N 0.05 1.13 -0.94
H 0.06 3.70 -3.13
H 2.32 3.91 -2.08
H 2.96 2.35 -0.42
H -0.54 0.38 -0.58